Conformers, calculated (isolated molecules, atoms numbered as in the SMILES, hydrogens last, ±0.004 eV)

C=C[C@H]1C[C@H]2Cc3[nH]ncc3CC[C@@H]2[C@H]1NC(=O)c1ccccc1:

| conformer | shape | energy above the lowest (eV) |
| --- | --- | --- |
| 1 | C1-C2-C3-C4 136°; C14-C15-N16-C17 -103°; C15-N16-C17-O18 5°; N16-C17-C19-C20 159° | 0.000 |
| 2 | C1-C2-C3-C4 136°; C14-C15-N16-C17 -102°; C15-N16-C17-O18 7°; N16-C17-C19-C20 -175° | 0.008 |
| 3 | C1-C2-C3-C4 3°; C14-C15-N16-C17 -153°; C15-N16-C17-O18 3°; N16-C17-C19-C20 -22° | 0.025 |
| 4 | C1-C2-C3-C4 -6°; C14-C15-N16-C17 -68°; C15-N16-C17-O18 4°; N16-C17-C19-C20 -18° | 0.027 |
| 5 | C1-C2-C3-C4 -23°; C14-C15-N16-C17 -104°; C15-N16-C17-O18 -3°; N16-C17-C19-C20 24° | 0.057 |

C=C[C@H]1C[C@@H]2Cc3[nH]ncc3CC[C@H]2[C@H]1NC(=O)c1ccccc1:

| conformer | shape | energy above the lowest (eV) |
| --- | --- | --- |
| 1 | C1-C2-C3-C4 6°; C14-C15-N16-C17 -99°; C15-N16-C17-O18 7°; N16-C17-C19-C20 156° | 0.000 |
| 2 | C1-C2-C3-C4 137°; C14-C15-N16-C17 -81°; C15-N16-C17-O18 4°; N16-C17-C19-C20 21° | 0.024 |
| 3 | C1-C2-C3-C4 139°; C14-C15-N16-C17 -88°; C15-N16-C17-O18 5°; N16-C17-C19-C20 -24° | 0.027 |
| 4 | C1-C2-C3-C4 12°; C14-C15-N16-C17 -145°; C15-N16-C17-O18 6°; N16-C17-C19-C20 -152° | 0.030 |
| 5 | C1-C2-C3-C4 -141°; C14-C15-N16-C17 -104°; C15-N16-C17-O18 8°; N16-C17-C19-C20 -153° | 0.050 |